Calculated bond lengths and angles (isolated molecules, atoms numbered as in the SMILES, hydrogens last):

Nc1ccc(/C=C/OCCc2ccccc2)cc1:

bond: length (Å)
N1-C2: 1.399
C2:C3: 1.396
C3:C4: 1.386
C4:C5: 1.399
C5-C6: 1.467
C6=C7: 1.340
C7-O8: 1.355
O8-C9: 1.417
C9-C10: 1.516
C10-C11: 1.504
C11:C12: 1.395
C12:C13: 1.390
C13:C14: 1.391
C14:C15: 1.390
C15:C16: 1.390
C5:C17: 1.397
C17:C18: 1.388
C18:C2: 1.394
C16:C11: 1.394
N1-H19: 1.006
N1-H20: 1.007
C3-H21: 1.083
C4-H22: 1.082
C6-H23: 1.082
C7-H24: 1.081
C9-H25: 1.094
C9-H26: 1.094
C10-H27: 1.090
C10-H28: 1.090
C12-H29: 1.083
C13-H30: 1.081
C14-H31: 1.081
C15-H32: 1.081
C16-H33: 1.083
C17-H34: 1.083
C18-H35: 1.083

angle: value (degrees)
N1-C2-C3: 120.7
N1-C2-C18: 120.9
C3-C2-C18: 118.4
C2-C3-C4: 120.8
C3-C4-C5: 121.4
C4-C5-C6: 123.2
C4-C5-C17: 117.2
C6-C5-C17: 119.6
C5-C6-C7: 123.5
C6-C7-O8: 127.4
C7-O8-C9: 116.2
O8-C9-C10: 107.9
C9-C10-C11: 110.4
C10-C11-C12: 120.6

Nc1ccc(/C=C\OCCc2ccccc2)cc1:

bond: length (Å)
N1-C2: 1.399
C2:C3: 1.396
C3:C4: 1.386
C4:C5: 1.402
C5-C6: 1.462
C6=C7: 1.339
C7-O8: 1.361
O8-C9: 1.419
C9-C10: 1.517
C10-C11: 1.505
C11:C12: 1.395
C12:C13: 1.390
C13:C14: 1.391
C14:C15: 1.390
C15:C16: 1.391
C5:C17: 1.400
C17:C18: 1.387
C18:C2: 1.395
C16:C11: 1.393
N1-H19: 1.007
N1-H20: 1.006
C3-H21: 1.084
C4-H22: 1.078
C6-H23: 1.083
C7-H24: 1.085
C9-H25: 1.094
C9-H26: 1.095
C10-H27: 1.090
C10-H28: 1.092
C12-H29: 1.083
C13-H30: 1.081
C14-H31: 1.081
C15-H32: 1.081
C16-H33: 1.082
C17-H34: 1.083
C18-H35: 1.083

angle: value (degrees)
N1-C2-C3: 120.7
N1-C2-C18: 120.8
C3-C2-C18: 118.4
C2-C3-C4: 121.1
C3-C4-C5: 121.0
C4-C5-C6: 124.1
C4-C5-C17: 117.3
C6-C5-C17: 118.5
C5-C6-C7: 129.2
C6-C7-O8: 123.4
C7-O8-C9: 114.4
O8-C9-C10: 107.7
C9-C10-C11: 112.0
C10-C11-C12: 120.6

C=C(C)C(=O)/C=C\[C@@H](O)c1ccc(N)cc1:

bond: length (Å)
C1=C2: 1.338
C2-C3: 1.497
C2-C4: 1.489
C4=O5: 1.226
C4-C6: 1.481
C6=C7: 1.341
C7-C8: 1.515
C8-O9: 1.416
C8-C10: 1.506
C10:C11: 1.393
C11:C12: 1.388
C12:C13: 1.396
C13-N14: 1.399
C13:C15: 1.395
C15:C16: 1.390
C16:C10: 1.391
C1-H17: 1.080
C1-H18: 1.081
C3-H19: 1.087
C3-H20: 1.089
C3-H21: 1.089
C6-H22: 1.081
C7-H23: 1.084
C8-H24: 1.095
O9-H25: 0.966
C11-H26: 1.084
C12-H27: 1.083
N14-H28: 1.007
N14-H29: 1.006
C15-H30: 1.083
C16-H31: 1.080

angle: value (degrees)
C1-C2-C3: 123.2
C1-C2-C4: 121.0
C3-C2-C4: 115.7
C2-C4-O5: 119.0
C2-C4-C6: 119.9
O5-C4-C6: 121.2
C4-C6-C7: 123.2
C6-C7-C8: 125.3
C7-C8-O9: 109.9
C7-C8-C10: 111.0
O9-C8-C10: 109.4
C8-C10-C11: 119.7
C8-C10-C16: 121.8
C11-C10-C16: 118.5

NC(=O)CSSCc1ccc(N)cc1:

bond: length (Å)
N1-C2: 1.355
C2=O3: 1.216
C2-C4: 1.520
C4-S5: 1.814
S5-S6: 2.033
S6-C7: 1.833
C7-C8: 1.493
C8:C9: 1.392
C9:C10: 1.390
C10:C11: 1.395
C11-N12: 1.394
C11:C13: 1.399
C13:C14: 1.384
C14:C8: 1.396
N1-H15: 1.003
N1-H16: 1.004
C4-H17: 1.086
C4-H18: 1.093
C7-H19: 1.088
C7-H20: 1.092
C9-H21: 1.082
C10-H22: 1.082
N12-H23: 1.006
N12-H24: 1.006
C13-H25: 1.082
C14-H26: 1.083

angle: value (degrees)
N1-C2-O3: 123.4
N1-C2-C4: 116.4
O3-C2-C4: 120.1
C2-C4-S5: 116.8
C4-S5-S6: 103.7
S5-S6-C7: 103.0
S6-C7-C8: 112.7
C7-C8-C9: 120.7
C7-C8-C14: 120.9
C9-C8-C14: 118.2
C8-C9-C10: 121.1
C9-C10-C11: 120.4
C10-C11-N12: 120.9
C10-C11-C13: 118.7

Cc1c(CN)cc(O)c(C(=O)Nc2ncncn2)c1CN:

bond: length (Å)
C1-C2: 1.510
C2:C3: 1.410
C3-C4: 1.507
C4-N5: 1.466
C3:C6: 1.379
C6:C7: 1.395
C7-O8: 1.341
C7:C9: 1.407
C9-C10: 1.492
C10=O11: 1.224
C10-N12: 1.378
N12-C13: 1.376
C13:N14: 1.343
N14:C15: 1.324
C15:N16: 1.334
N16:C17: 1.331
C17:N18: 1.330
C9:C19: 1.420
C19-C20: 1.511
C20-N21: 1.469
C19:C2: 1.395
N18:C13: 1.331
C1-H22: 1.087
C1-H23: 1.092
C1-H24: 1.087
C4-H25: 1.091
C4-H26: 1.094
N5-H27: 1.012
N5-H28: 1.012
C6-H29: 1.082
O8-H30: 0.980
N12-H31: 1.028
C15-H32: 1.082
C17-H33: 1.082
C20-H34: 1.089
C20-H35: 1.090
N21-H36: 1.012
N21-H37: 1.011

angle: value (degrees)
C1-C2-C3: 118.9
C1-C2-C19: 122.0
C3-C2-C19: 119.1
C2-C3-C4: 121.5
C2-C3-C6: 120.2
C4-C3-C6: 118.3
C3-C4-N5: 109.8
C3-C6-C7: 121.3
C6-C7-O8: 116.6
C6-C7-C9: 119.7
O8-C7-C9: 123.8
C7-C9-C10: 115.8
C7-C9-C19: 118.6
C10-C9-C19: 125.5

C[C@@H](c1cnc(Br)nc1)c1ncc(C(F)F)nn1:

bond: length (Å)
C1-C2: 1.530
C2-C3: 1.509
C3:C4: 1.389
C4:N5: 1.335
N5:C6: 1.323
C6-Br7: 1.886
C6:N8: 1.325
N8:C9: 1.335
C2-C10: 1.507
C10:N11: 1.347
N11:C12: 1.316
C12:C13: 1.400
C13-C14: 1.499
C14-F15: 1.356
C14-F16: 1.357
C13:N17: 1.320
N17:N18: 1.335
C9:C3: 1.393
N18:C10: 1.330
C1-H19: 1.088
C1-H20: 1.088
C1-H21: 1.089
C2-H22: 1.090
C4-H23: 1.084
C9-H24: 1.082
C12-H25: 1.082
C14-H26: 1.087

angle: value (degrees)
C1-C2-C3: 112.4
C1-C2-C10: 110.3
C3-C2-C10: 110.5
C2-C3-C4: 121.2
C2-C3-C9: 123.4
C4-C3-C9: 115.4
C3-C4-N5: 123.2
C4-N5-C6: 115.0
N5-C6-Br7: 116.0
N5-C6-N8: 128.2
Br7-C6-N8: 115.8
C6-N8-C9: 115.4
N8-C9-C3: 122.7
C2-C10-N11: 117.4